Calculated conformers (gas phase, atoms numbered as in the SMILES, hydrogens last, from a machine-learned potential, ±0.1 kcal/mol)

C[C@H](/C=N/[C@@H]1COC[C@H]1S(=O)(=O)CC#N)n1cnc(N(C)C)n1:

conformer,shape,energy above the lowest (kcal/mol)
1,C1-C2-C3-N4 -9°; C3-N4-C5-C6 -127°; C8-C9-S10-O11 -60°; C9-S10-C13-C14 51°; C1-C2-N16-C17 10°,0.00
2,C1-C2-C3-N4 -20°; C3-N4-C5-C6 -153°; C8-C9-S10-O11 21°; C9-S10-C13-C14 50°; C1-C2-N16-C17 -124°,0.48
3,C1-C2-C3-N4 113°; C3-N4-C5-C6 -118°; C8-C9-S10-O11 165°; C9-S10-C13-C14 67°; C1-C2-N16-C17 -131°,0.71
4,C1-C2-C3-N4 -7°; C3-N4-C5-C6 -152°; C8-C9-S10-O11 165°; C9-S10-C13-C14 67°; C1-C2-N16-C17 -111°,0.83
5,C1-C2-C3-N4 17°; C3-N4-C5-C6 -118°; C8-C9-S10-O11 -55°; C9-S10-C13-C14 175°; C1-C2-N16-C17 -107°,1.55

C1NC[C@H]2CSC[C@H]2N1:

conformer,shape,energy above the lowest (kcal/mol)
1,C5 on C4 axial; C7 on C8 equatorial,0.00
2,C5 on C4 axial; C7 on C8 equatorial,1.20
3,C5 on C4 equatorial; C7 on C8 axial,2.43
4,differs in other angles,7.69
5,differs in other angles,7.87